## Bonds broken and formed (computed, gas phase, 298.15 K, bond dissociation enthalpies in kJ/mol, machine-learned potential, ±2 kJ/mol)

CSCC(O)CC1CC1 + OO (hydrogen peroxide) → OC1CC1 (hydroxycyclopropane) + CSCC(O)CO
Broken: C-C in CSCC(O)CC1CC1 417, O-O in OO (hydrogen peroxide) 210
Formed: C-O in OC1CC1 (hydroxycyclopropane) 430, C-O in CSCC(O)CO 405
ΔH = 627 - 835 = -208 kJ/mol